# Reaction enthalpies from bond strengths (computed, gas phase, 298.15 K, bond dissociation enthalpies in kJ/mol, ±2 kJ/mol)

CC(N)CN + hydrogen peroxide (OO) -> CC(N)CO + hydroxylamine (NO)
Broken: C-N in CC(N)CN 365.8, O-O in hydrogen peroxide (OO) 209.5
Formed: C-O in CC(N)CO 406.2, N-O in hydroxylamine (NO) 265.9
ΔH = 575.3 - 672.1 = -96.8 kJ/mol

O=C(NC1CCCS1)c1ncns1 + methane (C) -> CNC(=O)c1ncns1 + C1CCSC1
Broken: N-C in O=C(NC1CCCS1)c1ncns1 396.3, C-H in methane (C) 438.0
Formed: N-C in CNC(=O)c1ncns1 420.4, C-H in C1CCSC1 381.7
ΔH = 834.3 - 802.1 = 32.2 kJ/mol

O=Cc1ccc2ccc(O)cc2n1 + chloromethane (CCl) -> acetaldehyde (CC=O) + Oc1ccc2ccc(Cl)nc2c1
Broken: C-C in O=Cc1ccc2ccc(O)cc2n1 389.8, C-Cl in chloromethane (CCl) 349.7
Formed: C-C in acetaldehyde (CC=O) 353.0, C-Cl in Oc1ccc2ccc(Cl)nc2c1 387.0
ΔH = 739.5 - 740.0 = -0.5 kJ/mol